**Geometry, computed (isolated molecules, Å, at the energy minimum)**

N#C[C@H]1CCC[C@@H]([C@H](O)C2CCCC2)C1, C13H21NO:

36
N#C[C@H]1CCC[C@@H]([C@H](O)C2CCCC2)C1
C -0.0717 -0.7578 -0.2049
C 0.1908 1.5024 0.9606
O -1.3132 -0.1020 1.8035
H -1.2406 -2.4285 0.5095
C -1.1131 -0.2522 -1.2002
H 0.4978 -2.6203 0.7420
H -0.1227 -0.8953 -2.9991
H 2.2714 1.1664 0.5419
C -0.2084 -3.0488 -1.2562
C 1.8144 3.2930 0.6179
H 2.8765 3.4010 0.8311
C 1.4798 1.8434 0.2083
H -1.8560 -0.7010 -3.1772
H -0.9405 0.8017 -1.4207
C -0.3826 -4.4787 -0.9887
H 1.3891 1.7256 -0.8712
N -0.5440 -5.6014 -0.7615
H 1.1114 1.6869 2.8900
C -1.2674 -2.5458 -2.2426
H 0.9228 -0.6251 -0.6478
H -2.1024 -0.3240 -0.7411
H 0.7806 -2.9217 -1.7057
C 0.9503 3.5897 1.8655
C -0.2632 -2.2510 0.0512
H 0.7345 -0.3970 1.7433
H -0.5382 2.3099 2.8650
H -0.6647 1.9488 0.4438
C -1.0815 -1.0558 -2.4967
H 0.1326 4.2612 1.6020
H -2.2558 -2.7313 -1.8152
C -0.0682 0.0178 1.1166
H 1.5172 4.0711 2.6601
H 1.5824 3.9884 -0.1873
C 0.3800 2.2348 2.2875
H -1.3922 -0.9931 2.1483
H -1.2055 -3.1115 -3.1719

Rotational constants (GHz): 1.368, 0.273, 0.256

FC(F)(F)[C@H]1CCCC[C@@H]2CCCN[C@@H]2C1, C12H20F3N:

36
FC(F)(F)[C@H]1CCCC[C@@H]2CCCN[C@@H]2C1
C 0.8767 -0.6974 1.5456
H 2.4005 0.5933 0.7238
H -1.9974 0.5938 3.0471
H -0.4765 2.0989 -2.5838
C 2.0740 -1.3402 2.2025
H -2.6945 -1.0445 1.3549
H 1.4143 -1.0637 -3.3900
C -0.7394 0.9026 -0.8088
H 1.6097 0.6837 -3.1840
H -0.5555 0.2606 -4.2167
C -0.9787 1.1689 -2.3006
C 1.0376 -0.1961 -2.8491
H 0.2645 0.0069 3.4715
H -0.9902 -1.1919 -0.3514
H -1.0340 1.8024 -0.2595
C -1.5895 -0.2840 -0.3231
C 0.7788 0.7191 -0.6246
H -0.9851 -0.8884 -2.9546
N 1.2066 -0.4295 -1.4184
C -2.2497 -0.0947 1.0458
H 0.5487 -1.4364 0.8167
C -0.4332 0.0312 -3.1573
F 1.7454 -2.4626 2.8558
H -2.0454 1.3114 -2.4833
H 2.1762 -0.6396 -1.2158
F 2.6706 -0.5312 3.0924
H -0.5972 -1.4219 2.9384
H -2.3939 -0.4513 -1.0438
H 1.2359 1.6443 -1.0166
H -3.0804 0.6064 0.9281
H 1.0408 1.4578 1.3800
C -0.2086 -0.4587 2.6036
F 3.0132 -1.6789 1.3027
C 1.3113 0.5747 0.8007
C -1.3666 0.4334 2.1704
H -0.9889 1.4214 1.9013

Rotational constants (GHz): 0.823, 0.376, 0.296

N#CCCCB(O)O, C4H8BNO2:

16
N#CCCCB(O)O
H 1.6325 -2.9853 0.7816
C -0.2451 -0.4284 -0.3378
H -0.0773 0.0139 -1.3250
O 0.3865 -2.7777 -1.2247
H -1.6987 1.6932 0.7687
H 1.2186 0.7810 0.6832
C 0.1518 0.5666 0.7465
H -1.3247 -0.6138 -0.2859
H -0.3349 2.5629 1.4580
B 0.4880 -1.8198 -0.2540
H -0.1428 -2.5075 -1.9745
C -0.4181 2.5545 -0.6202
C -0.6295 1.8805 0.6616
H -0.0196 0.1336 1.7313
N -0.2337 3.0546 -1.6462
O 1.2470 -2.1081 0.8376

Rotational constants (GHz): 4.282, 0.901, 0.790